Computed deprotonation enthalpies (gas phase, 298.15 K, machine-learned potential, ±0.5 kcal/mol)

**COCC(=O)CSC**

ion formed	atom	deprotonation enthalpy (kcal/mol)
COCC(=O)[CH-]SC	C	353.5
CO[CH-]C(=O)CSC	C	359.8

**N#CC(Br)CCC=O**

ion formed	atom	deprotonation enthalpy (kcal/mol)
N#CC(Br)C[CH-]C=O	C	344.8
N#C[C-](Br)CCC=O	C	355.6

**CC(C)(C)CC#N**

ion formed	atom	deprotonation enthalpy (kcal/mol)
CC(C)(C)[CH-]C#N	C	374.2